# Computed electron affinities of radicals (gas phase, 298.15 K, ±2 kJ/mol)

radical: anion, electron affinity (kJ/mol)
[CH2]C(=O)N1CC1c1ccc(C)cc1: [CH2-]C(=O)N1CC1c1ccc(C)cc1, 192.4